# Conformers, calculated (isolated molecules, atoms numbered as in the SMILES, hydrogens last, ±0.4 kJ/mol)

## NNC[C@H]1c2cc(OCCS)ccc2C[C@H](F)[C@@H]1Oc1ccno1

conformer: shape | ΔE (kJ/mol)
1: H25-N1-N2-C3 -34°; N1-N2-C3-C4 180°; N2-C3-C4-C5 -59°; C6-C7-O8-C9 3°; C7-O8-C9-C10 178° | 0.00
2: H25-N1-N2-C3 84°; N1-N2-C3-C4 173°; N2-C3-C4-C5 143°; C6-C7-O8-C9 -2°; C7-O8-C9-C10 -177° | 11.31
3: H25-N1-N2-C3 -79°; N1-N2-C3-C4 -68°; N2-C3-C4-C5 -170°; C6-C7-O8-C9 -19°; C7-O8-C9-C10 -108° | 11.38
4: H25-N1-N2-C3 180°; N1-N2-C3-C4 175°; N2-C3-C4-C5 -58°; C6-C7-O8-C9 -179°; C7-O8-C9-C10 -179° | 12.48
5: H25-N1-N2-C3 158°; N1-N2-C3-C4 177°; N2-C3-C4-C5 138°; C6-C7-O8-C9 -2°; C7-O8-C9-C10 -178° | 13.29

## NNC[C@H]1c2cc(OCCS)ccc2C[C@@H](F)[C@H]1Oc1ccno1

1: H25-N1-N2-C3 -145°; N1-N2-C3-C4 -55°; N2-C3-C4-C5 149°; C6-C7-O8-C9 -6°; C7-O8-C9-C10 -76° | 0.00
2: H25-N1-N2-C3 -78°; N1-N2-C3-C4 -54°; N2-C3-C4-C5 -174°; C6-C7-O8-C9 1°; C7-O8-C9-C10 179° | 4.31
3: H25-N1-N2-C3 -85°; N1-N2-C3-C4 -60°; N2-C3-C4-C5 -179°; C6-C7-O8-C9 1°; C7-O8-C9-C10 -179° | 4.31
4: H25-N1-N2-C3 -146°; N1-N2-C3-C4 -56°; N2-C3-C4-C5 -178°; C6-C7-O8-C9 178°; C7-O8-C9-C10 -79° | 5.60
5: H25-N1-N2-C3 -163°; N1-N2-C3-C4 75°; N2-C3-C4-C5 81°; C6-C7-O8-C9 -174°; C7-O8-C9-C10 77° | 5.95

## O[C@H](/C=C/[C@H]1CO1)c1ccccc1

1: H14-O1-C2-C3 170°; O1-C2-C3-C4 0°; C3-C4-C5-C6 -70°; O1-C2-C8-C9 -113° | 0.00
2: H14-O1-C2-C3 -48°; O1-C2-C3-C4 118°; C3-C4-C5-C6 -68°; O1-C2-C8-C9 -155° | 0.92
3: H14-O1-C2-C3 -177°; O1-C2-C3-C4 -131°; C3-C4-C5-C6 -69°; O1-C2-C8-C9 -142° | 1.72
4: H14-O1-C2-C3 85°; O1-C2-C3-C4 1°; C3-C4-C5-C6 -69°; O1-C2-C8-C9 -86° | 2.29
5: H14-O1-C2-C3 -58°; O1-C2-C3-C4 -10°; C3-C4-C5-C6 -75°; O1-C2-C8-C9 -146° | 4.90